Geometry and vibrations, computed (isolated molecules, Å, at the energy minimum):

CC(C)(C)/C=C/C=C/c1ccc(C#N)cc1, C15H17N

Harmonic vibrations (cm^-1): 15, 34, 47, 60, 111, 129, 172, 182, 208, 222, 237, 282, 304, 314, 318, 350, 358, 394, 406, 455, 478, 491, 496, 549, 556, 584, 657, 732, 743, 781, 819, 846, 859, 861, 896, 946, 949, 959, 963, 963, 977, 988, 1019, 1037, 1050, 1051, 1130, 1164, 1196, 1212, 1227, 1243, 1245, 1268, 1313, 1315, 1326, 1334, 1344, 1371, 1397, 1402, 1428, 1444, 1486, 1491, 1494, 1510, 1510, 1526, 1546, 1602, 1654, 1665, 1696, 2278, 3025, 3027, 3032, 3102, 3104, 3108, 3109, 3111, 3112, 3114, 3144, 3154, 3166, 3184, 3197, 3210, 3213
Zero-point energy: 7.549 eV
Entropy at 298.15 K (vibrations below 60 cm^-1 counted as 60): 534.4 J/(mol K)
Rotational constants (GHz): 2.228, 0.140, 0.136

33
CC(C)(C)/C=C/C=C/c1ccc(C#N)cc1 C15H17N
C 0.917 3.991 -1.713
H 1.808 3.663 1.609
H -0.545 2.402 -0.002
H 0.432 4.539 0.930
C -2.219 -2.430 0.705
H -2.603 -1.426 0.807
H 3.254 2.205 0.105
C -2.597 -4.807 0.802
H -0.095 4.362 -1.543
H 2.888 2.080 -1.622
C 2.851 2.740 -0.755
H 1.085 -1.848 -0.093
C -3.071 -3.497 0.923
H 3.500 3.593 -0.954
H 1.560 4.847 -1.923
C -1.263 -5.034 0.467
C 1.432 3.228 -0.488
N -4.201 -6.804 1.199
H -4.105 -3.328 1.185
H 2.078 5.032 0.521
C -0.225 -0.233 0.089
C -3.483 -5.912 1.023
H -1.238 0.110 0.275
C -0.876 -2.638 0.362
H 0.901 3.347 -2.592
C 1.437 4.172 0.719
H -0.898 -6.047 0.376
C 0.480 2.099 -0.204
C 0.062 -1.547 0.108
H 0.616 -4.135 -0.008
H 1.774 0.445 -0.379
C -0.418 -3.957 0.253
C 0.764 0.788 -0.184

CC(C)(C)/C=C/C=C\c1ccc(C#N)cc1, C15H17N

Harmonic vibrations (cm^-1): 25, 29, 50, 81, 102, 139, 156, 196, 229, 238, 247, 282, 306, 316, 340, 348, 382, 396, 413, 443, 456, 527, 530, 549, 570, 632, 658, 717, 750, 777, 788, 832, 857, 868, 883, 946, 950, 962, 963, 976, 980, 995, 1022, 1039, 1046, 1050, 1104, 1130, 1196, 1207, 1221, 1231, 1243, 1262, 1307, 1317, 1319, 1336, 1345, 1397, 1401, 1426, 1432, 1451, 1486, 1491, 1494, 1510, 1510, 1525, 1545, 1597, 1648, 1658, 1696, 2279, 3025, 3026, 3031, 3101, 3104, 3106, 3108, 3110, 3111, 3113, 3147, 3167, 3186, 3189, 3198, 3209, 3212
Zero-point energy: 7.560 eV
Entropy at 298.15 K (vibrations below 60 cm^-1 counted as 60): 529.4 J/(mol K)
Rotational constants (GHz): 1.040, 0.208, 0.185

33
CC(C)(C)/C=C/C=C\c1ccc(C#N)cc1 C15H17N
H 2.760 -0.272 -2.613
H 1.158 2.260 -1.795
H -0.009 2.578 2.642
H -1.169 1.203 -3.590
C -0.012 1.724 1.974
H -2.642 -0.698 4.901
C 0.114 -0.989 -2.544
C -0.431 0.454 2.580
H 0.695 -1.510 -1.781
C 0.332 1.936 0.689
C -1.695 -3.141 4.426
H 0.640 2.939 0.418
H 0.268 2.058 -4.164
C -1.437 0.461 3.554
H -0.918 -0.916 -2.200
H 0.990 -0.787 1.551
H 0.125 -1.599 -3.448
H -0.143 0.477 -4.837
C 2.136 0.227 -3.354
H 2.148 -0.365 -4.270
N -2.047 -4.124 4.929
C -0.139 1.074 -3.924
H -0.160 0.010 -0.204
C 0.701 0.385 -2.843
H 0.234 -2.885 2.604
C -1.264 -1.925 3.803
H -1.896 1.400 3.832
C 0.727 1.274 -1.630
C -0.240 -1.947 2.854
C 0.172 -0.767 2.255
C 0.283 0.977 -0.400
H 2.579 1.200 -3.574
C -1.859 -0.712 4.157

CC(C)(C)/C=C\C=C\c1ccc(C#N)cc1, C15H17N

Harmonic vibrations (cm^-1): 17, 41, 46, 60, 123, 136, 167, 185, 211, 228, 242, 261, 290, 294, 313, 374, 383, 398, 406, 431, 457, 514, 529, 552, 567, 651, 666, 729, 748, 761, 767, 840, 846, 863, 889, 919, 948, 950, 961, 968, 978, 988, 1014, 1036, 1055, 1056, 1120, 1132, 1196, 1220, 1228, 1246, 1247, 1259, 1292, 1312, 1325, 1336, 1352, 1402, 1402, 1424, 1439, 1455, 1486, 1491, 1491, 1509, 1511, 1523, 1545, 1600, 1644, 1653, 1683, 2278, 3027, 3032, 3036, 3104, 3106, 3107, 3112, 3124, 3126, 3132, 3146, 3155, 3184, 3192, 3205, 3210, 3212
Zero-point energy: 7.555 eV
Entropy at 298.15 K (vibrations below 60 cm^-1 counted as 60): 532.9 J/(mol K)
Rotational constants (GHz): 1.551, 0.175, 0.163

33
CC(C)(C)/C=C\C=C\c1ccc(C#N)cc1 C15H17N
C -0.070 0.112 2.110
C -1.519 -1.484 -3.325
H 0.902 3.327 1.355
H 3.707 1.026 0.453
C -0.397 -0.227 0.740
C 0.963 0.854 2.551
H 0.250 0.135 -0.045
H -4.490 -2.896 -2.490
C -1.474 -0.968 0.417
H 3.342 -0.212 1.660
N -3.539 -2.832 -5.849
H 2.290 3.101 0.284
H 2.432 3.001 3.319
H 1.023 0.986 3.627
C 2.899 0.517 0.981
C -3.542 -2.395 -2.366
C -1.093 -1.105 -2.066
C 2.061 1.537 1.759
H 3.421 1.543 3.451
C -3.189 -2.521 -4.789
C 1.481 2.585 0.803
C 2.982 2.253 2.748
H -2.122 -1.309 1.218
H -0.749 -0.285 2.857
H -0.907 -1.287 -4.193
H -3.720 -2.216 -0.244
H 3.793 2.755 2.221
H -0.135 -0.615 -1.965
C -2.749 -2.131 -3.483
C -3.103 -2.011 -1.108
C -1.879 -1.356 -0.932
H 0.826 2.144 0.055
H 2.309 -0.029 0.247

CC(C)(C)/C=C/C=C\c1ccc(C(F)(F)F)cc1, C15H17F3

Harmonic vibrations (cm^-1): 1, 24, 26, 48, 78, 99, 143, 158, 194, 218, 236, 254, 278, 298, 306, 330, 336, 346, 366, 402, 409, 434, 437, 493, 527, 550, 572, 585, 607, 642, 697, 740, 762, 783, 789, 829, 858, 869, 884, 946, 950, 962, 964, 976, 980, 996, 1023, 1036, 1045, 1050, 1089, 1106, 1129, 1175, 1201, 1205, 1208, 1228, 1243, 1263, 1308, 1318, 1332, 1338, 1346, 1360, 1397, 1401, 1426, 1433, 1452, 1486, 1491, 1494, 1510, 1510, 1525, 1555, 1616, 1650, 1666, 1697, 3025, 3026, 3031, 3101, 3104, 3106, 3108, 3110, 3110, 3113, 3146, 3167, 3183, 3189, 3198, 3203, 3216
Zero-point energy: 7.739 eV
Entropy at 298.15 K (vibrations below 60 cm^-1 counted as 60): 565.1 J/(mol K)
Rotational constants (GHz): 0.814, 0.151, 0.137

35
CC(C)(C)/C=C/C=C\c1ccc(C(F)(F)F)cc1 C15H17F3
H 3.635 -2.187 2.792
C 1.665 -2.220 0.895
C -0.758 1.344 1.593
H 0.678 -2.496 0.523
C 0.739 -0.419 2.389
H 3.453 -0.549 2.146
C -1.532 1.346 -3.552
C 1.590 -1.656 2.309
H 2.972 -0.903 3.808
C -1.433 2.038 0.657
C -2.690 1.707 -2.868
F -0.489 0.588 -5.525
C -0.327 1.232 -2.874
C 2.999 -1.300 2.792
H -3.625 1.804 -3.401
H -3.536 2.214 -0.970
F -1.821 2.271 -5.696
H 0.685 0.038 3.376
C 0.994 -2.711 3.247
H 0.574 0.975 -3.411
H 2.103 -1.498 0.204
H 0.664 1.399 -0.985
H 1.628 -3.599 3.268
H -2.071 2.846 0.994
C -0.282 1.459 -1.503
C 0.058 0.160 1.389
H -0.861 1.671 2.622
H 0.916 -2.327 4.265
C -1.609 1.125 -5.032
C -1.437 1.795 -0.793
H 2.289 -3.113 0.887
H 0.084 -0.273 0.398
F -2.619 0.306 -5.356
C -2.636 1.937 -1.503
H -0.002 -3.005 2.916

CC(C)(C)/C=C\C=C/c1ccc(C(F)(F)F)cc1, C15H17F3

Harmonic vibrations (cm^-1): 3, 22, 32, 49, 94, 99, 123, 164, 206, 214, 238, 240, 271, 278, 296, 315, 343, 379, 381, 400, 414, 415, 435, 493, 541, 578, 585, 611, 634, 647, 718, 736, 761, 769, 782, 801, 828, 859, 876, 918, 949, 950, 962, 981, 985, 997, 1017, 1036, 1050, 1055, 1081, 1092, 1129, 1176, 1200, 1205, 1208, 1234, 1247, 1258, 1274, 1321, 1332, 1344, 1358, 1392, 1402, 1404, 1433, 1437, 1472, 1486, 1491, 1492, 1510, 1511, 1524, 1555, 1612, 1635, 1666, 1685, 3026, 3032, 3035, 3103, 3105, 3106, 3111, 3124, 3129, 3134, 3156, 3168, 3184, 3195, 3198, 3210, 3214
Zero-point energy: 7.744 eV
Entropy at 298.15 K (vibrations below 60 cm^-1 counted as 60): 564.0 J/(mol K)
Rotational constants (GHz): 1.171, 0.131, 0.125

35
CC(C)(C)/C=C\C=C/c1ccc(C(F)(F)F)cc1 C15H17F3
C -0.277 -1.949 2.874
C 0.644 -2.897 3.297
H -2.267 -0.598 1.614
H -2.021 4.277 -1.756
H -0.621 3.973 -3.779
C 0.601 -2.075 0.639
C 2.513 -4.495 2.808
C -0.302 -1.508 1.546
H -1.941 3.166 -0.389
C 1.520 -3.027 1.054
C 0.073 3.378 -3.185
C -1.726 1.726 -2.757
C -1.296 -0.504 1.143
C -1.115 0.519 0.283
H -2.420 2.342 -3.331
H 1.030 0.417 0.067
H -1.251 1.021 -3.439
H -1.975 1.143 0.088
H -0.980 -1.533 3.583
H -2.301 1.153 -2.032
H 1.374 1.962 -1.603
C 1.547 -3.431 2.385
F 2.727 -4.489 4.127
C 0.146 0.895 -0.335
F 3.703 -4.353 2.210
H 0.665 -3.218 4.327
C -1.353 3.641 -1.172
F 2.070 -5.722 2.491
H 0.815 4.052 -2.753
H 0.588 2.688 -3.854
H 2.211 -3.460 0.345
H 0.565 -1.784 -0.400
H -0.611 4.278 -0.692
C -0.674 2.617 -2.088
C 0.340 1.796 -1.316

CC(C)(C)/C=C\C=C\c1ccc(C(F)(F)F)cc1, C15H17F3

Harmonic vibrations (cm^-1): 4, 18, 39, 41, 57, 123, 131, 164, 202, 209, 213, 230, 254, 286, 291, 300, 345, 379, 381, 399, 404, 422, 428, 475, 498, 549, 585, 604, 634, 648, 685, 739, 762, 765, 776, 842, 847, 862, 889, 919, 948, 950, 961, 967, 978, 989, 1014, 1033, 1055, 1056, 1091, 1120, 1131, 1174, 1204, 1205, 1225, 1247, 1247, 1260, 1292, 1313, 1335, 1342, 1354, 1361, 1401, 1402, 1424, 1440, 1457, 1486, 1491, 1491, 1509, 1511, 1523, 1557, 1617, 1649, 1663, 1685, 3026, 3031, 3035, 3103, 3105, 3106, 3111, 3122, 3126, 3132, 3143, 3154, 3183, 3188, 3200, 3207, 3218
Zero-point energy: 7.733 eV
Entropy at 298.15 K (vibrations below 60 cm^-1 counted as 60): 569.0 J/(mol K)
Rotational constants (GHz): 1.178, 0.125, 0.118

35
CC(C)(C)/C=C\C=C\c1ccc(C(F)(F)F)cc1 C15H17F3
H 1.784 3.914 -3.511
C 0.691 3.186 -1.132
H 0.587 2.535 -0.266
H 2.753 1.916 -2.446
C 0.145 -1.201 1.888
C -0.259 -2.993 3.441
H -2.401 -1.132 -0.437
H -2.252 0.418 -2.192
H 1.406 -1.642 3.561
C -0.696 1.722 -2.629
H 1.755 0.678 -1.684
F -0.710 -4.681 5.023
C -1.776 -2.619 1.621
H -0.114 3.920 -1.095
C -0.757 0.133 -0.681
C 0.647 2.405 -2.449
F 0.388 -2.955 5.700
H 0.811 2.880 -4.562
H 0.034 4.142 -3.600
C -1.008 -1.544 1.167
H 0.211 0.441 -0.310
H 1.770 0.832 -3.437
C -1.274 0.768 -1.876
C -1.407 -3.345 2.747
C 0.517 -1.917 3.011
C 1.797 1.394 -2.503
C 0.183 -3.761 4.649
C 0.829 3.395 -3.601
H 0.752 -0.364 1.575
F 1.341 -4.402 4.430
H -2.009 -4.176 3.082
C -1.439 -0.829 -0.034
H -1.268 2.056 -3.488
H 1.641 3.717 -1.045
H -2.671 -2.892 1.080